Geometry (computed, isolated molecules, Å, at the energy minimum)

28
C10H15NOS
C 1.1789 -1.9535 1.2744
H -2.5477 3.2379 0.7143
H -0.0004 -1.7203 -2.0454
H 2.2771 -2.2933 -1.2490
H -2.8375 2.2048 -0.6914
C -0.8499 -1.0835 2.3513
H -0.7142 -0.1371 -1.8064
H -1.0260 0.9698 -0.2486
H 2.0680 -2.5172 1.0537
C 1.6159 1.0294 -0.6713
C 2.4869 -1.2309 -1.1260
H 2.8978 -0.8578 -2.0642
C 1.2184 -0.4493 -0.7820
N -1.3335 0.5905 0.6252
S 0.3048 -2.2914 2.6990
C 0.6282 -0.9462 0.5284
H 2.3603 1.1604 0.1137
C -3.0119 2.3114 0.3780
H 2.0471 1.3680 -1.6144
C 0.2315 -0.6611 -1.9387
C -2.4466 1.1619 1.1788
C -0.5624 -0.4462 1.1732
H -4.0779 2.3738 0.5702
O -2.9316 0.8037 2.2341
H 3.2475 -1.1124 -0.3546
H -1.6788 -0.8883 3.0044
H 0.6752 -0.3106 -2.8716
H 0.7807 1.6874 -0.4349
SMILES: CC(=O)Nc1cscc1C(C)(C)C

35
C14H14N4O2S
H 1.8048 3.0169 -1.8455
H -2.8561 -2.0950 1.7115
N -0.4151 -1.4243 -0.2151
C -0.3725 3.5408 0.8229
C -2.0506 -4.5872 0.2540
H 0.9739 -1.4606 -1.4626
C -1.6739 -3.2537 0.3291
S 2.1048 2.5332 1.8295
H -0.6511 3.0488 -1.2428
C 0.1269 3.4746 -0.6071
O 1.7580 -3.9805 -2.9189
H -2.8603 -4.9968 0.8440
N -1.4117 -5.4219 -0.5645
H -1.0355 4.3791 0.9917
C 1.1874 -3.2202 -2.1845
H 0.2554 4.5099 -0.9309
N -1.5684 0.1286 1.2654
C -1.3218 -1.1053 0.6878
O 1.5408 -1.9280 -2.1038
C 0.4546 3.1819 2.0135
C 1.4528 2.7535 -0.8466
H 3.4685 2.7057 -0.0580
H 0.0915 -5.6645 -1.9633
H 0.3166 0.7211 0.6706
C -0.6171 -2.7670 -0.4505
H -1.6459 2.4750 2.2939
C 2.5026 3.1506 0.1759
C -0.6217 0.9892 1.1502
C 0.0519 -3.6376 -1.3106
N -2.1091 -2.1557 1.0433
H 2.6254 4.2338 0.2122
C -0.7751 2.3378 1.6693
H 1.3310 1.6702 -0.8374
C -0.3993 -4.9528 -1.3146
H 0.3383 3.8005 2.8917
SMILES: O=C(O)c1cncc2[nH]c(/N=C/[C@@H]3[C@@H]4CCCS[C@H]34)nc12

20
C7H8N2O3
H -1.3684 -1.3909 -0.9817
O 2.6228 -1.5903 3.3398
C 1.2460 -0.7263 1.5974
H -2.6002 1.5388 -3.3300
H 0.4256 1.6199 -1.4103
H 2.0676 -2.3043 2.9844
H -2.2524 2.7308 -2.0576
H -0.9925 2.2914 -3.2332
N 0.7874 -1.9774 1.5270
H -0.5246 -3.2208 0.5387
C -1.8385 1.9131 -2.6536
C -0.1477 -2.2093 0.6033
H -0.8373 2.0192 -0.2437
C 2.3086 -0.4853 2.6535
O -1.4445 0.8356 -1.8303
O 2.8149 0.5784 2.8542
C -0.0609 0.0552 -0.0688
N 0.8742 0.3035 0.8508
C -0.4660 1.2290 -0.9062
C -0.6140 -1.2102 -0.2337
SMILES: COCc1ccnc(C(=O)O)n1